# Conformers (calculated, isolated molecules, atoms numbered as in the SMILES, hydrogens last, ±0.4 kJ/mol)

## CC(=O)O[C@H](C)CCC(=O)O

conformer: shape | relative energy (kJ/mol)
1: C1-C2-O4-C5 178°; C2-O4-C5-C6 -140°; O4-C5-C7-C8 -64°; C5-C7-C8-C9 -66°; C7-C8-C9-O10 -15° | 0.00
2: C1-C2-O4-C5 -180°; C2-O4-C5-C6 -82°; O4-C5-C7-C8 -62°; C5-C7-C8-C9 -70°; C7-C8-C9-O10 -15° | 0.67
3: C1-C2-O4-C5 -178°; C2-O4-C5-C6 -84°; O4-C5-C7-C8 -54°; C5-C7-C8-C9 82°; C7-C8-C9-O10 45° | 3.46
4: C1-C2-O4-C5 179°; C2-O4-C5-C6 -136°; O4-C5-C7-C8 -63°; C5-C7-C8-C9 -176°; C7-C8-C9-O10 2° | 3.68
5: C1-C2-O4-C5 -177°; C2-O4-C5-C6 -84°; O4-C5-C7-C8 -57°; C5-C7-C8-C9 -55°; C7-C8-C9-O10 123° | 4.42

## CC(=O)O[C@H](C)CCCO

1: C1-C2-O4-C5 -177°; C2-O4-C5-C6 -156°; O4-C5-C7-C8 68°; C5-C7-C8-C9 -68°; C7-C8-C9-O10 81° | 0.00
2: C1-C2-O4-C5 179°; C2-O4-C5-C6 -82°; O4-C5-C7-C8 -63°; C5-C7-C8-C9 -179°; C7-C8-C9-O10 62° | 0.23
3: C1-C2-O4-C5 179°; C2-O4-C5-C6 -83°; O4-C5-C7-C8 -63°; C5-C7-C8-C9 -177°; C7-C8-C9-O10 61° | 1.22
4: C1-C2-O4-C5 178°; C2-O4-C5-C6 -83°; O4-C5-C7-C8 -62°; C5-C7-C8-C9 -176°; C7-C8-C9-O10 -62° | 1.90
5: C1-C2-O4-C5 180°; C2-O4-C5-C6 -82°; O4-C5-C7-C8 -58°; C5-C7-C8-C9 -59°; C7-C8-C9-O10 -55° | 2.42

## CC(=O)O[C@H](C)CS(C)(=O)=O

1: C1-C2-O4-C5 -171°; C2-O4-C5-C6 -136°; O4-C5-C7-S8 -63°; C5-C7-S8-C9 -59° | 0.00
2: C1-C2-O4-C5 180°; C2-O4-C5-C6 -161°; O4-C5-C7-S8 -152°; C5-C7-S8-C9 75° | 0.14
3: C1-C2-O4-C5 -177°; C2-O4-C5-C6 -81°; O4-C5-C7-S8 -65°; C5-C7-S8-C9 84° | 4.07
4: C1-C2-O4-C5 178°; C2-O4-C5-C6 -159°; O4-C5-C7-S8 -178°; C5-C7-S8-C9 162° | 7.33
5: C1-C2-O4-C5 178°; C2-O4-C5-C6 -157°; O4-C5-C7-S8 60°; C5-C7-S8-C9 -69° | 8.23